# Reaction enthalpies from bond strengths (calculated, isolated molecules, 298.15 K, bond dissociation enthalpies in kJ/mol, machine-learned potential, ±2 kJ/mol)

CC(=O)CC=CCCl + BrBr -> CC(=O)Br + ClCC=CCBr: ΔH -44.7 kJ/mol
  broken: C-C in CC(=O)CC=CCCl 286.0, Br-Br in BrBr 192.5
  formed: C-Br in CC(=O)Br 290.0, C-Br in ClCC=CCBr 233.2

O=Cc1ncc(S)cn1 + N -> NS + O=Cc1ncccn1: ΔH 62.9 kJ/mol
  broken: S-C in O=Cc1ncc(S)cn1 372.7, N-H in N 448.6
  formed: S-N in NS 278.6, C-H in O=Cc1ncccn1 479.8

COC(O)CC(F)F + [H][H] -> CC(F)F + COCO: ΔH -21.8 kJ/mol
  broken: C-C in COC(O)CC(F)F 384.3, H-H in [H][H] 435.4
  formed: C-H in CC(F)F 439.0, C-H in COCO 402.5